**Isomers of C9H14O (calculated, gas phase, 298.15 K, from a machine-learned potential, ±0.009 eV)**

isomer,enthalpy above the lowest of these (eV)
C=CC/C=C\C(=C)COC,0.129
C=CC/C=C/C(=C)COC,0.000